Calculated positions (Å), displacements from the relaxed shape (Å), forces (eV/Å, ±0.009) and work on the way back, half of force times distance (eV), distorted molecules. Atoms in the order of the SMILES, hydrogens last

CC(=O)O[C@H]1C(=O)OC[C@H]1[C@H]1CO1

atom,x (Å),y (Å),z (Å),dx (Å),dy (Å),dz (Å),Fx (eV/Å),Fy (eV/Å),Fz (eV/Å),work (eV)
C1,-1.13,2.59,-1.31,0.08,-0.15,-0.12,-6.07,1.70,6.39,0.75
C2,-1.24,1.14,-1.32,-0.15,-0.11,-0.18,20.91,13.87,0.95,2.42
O3,-2.13,0.63,-1.23,-0.12,0.17,-0.06,-18.79,-13.96,1.14,0.09
O4,0.24,0.79,-1.00,0.04,-0.08,0.05,-3.45,1.07,-2.07,0.16
C5,0.46,-0.55,-1.05,0.06,-0.02,-0.04,-4.49,-0.34,2.81,0.19
C6,1.83,-0.63,-1.19,-0.06,0.17,0.01,9.48,-5.67,-1.55,0.77
O7,2.76,-0.31,-1.90,0.10,-0.10,-0.01,-3.19,1.42,1.24,0.24
O8,2.32,-1.98,-0.41,0.09,-0.11,0.03,-2.21,3.94,-0.90,0.33
C9,1.15,-2.34,0.24,0.06,0.02,-0.04,-3.40,-0.98,-5.19,0.01
C10,-0.01,-1.22,0.37,-0.09,-0.01,0.05,20.70,7.30,-1.95,1.02
C11,0.50,-0.32,1.53,0.16,-0.02,0.05,-24.59,-13.33,-1.46,1.87
C12,-0.82,0.34,2.31,-0.05,-0.01,0.13,3.30,1.38,-1.82,0.21
O13,-0.19,-0.80,2.80,-0.07,0.01,0.06,1.56,0.60,-0.35,0.06
H14,-0.75,3.22,-0.31,0.10,0.07,-0.07,-1.21,-2.68,-1.49,0.10
H15,-2.10,3.13,-1.52,0.14,0.11,-0.18,0.57,-1.10,0.28,0.05
H16,-0.54,3.08,-1.81,0.04,-0.05,0.17,6.58,3.75,-6.31,0.50
H17,-0.06,-1.13,-1.84,0.09,-0.12,-0.02,0.24,0.43,-0.01,0.01
H18,0.72,-3.25,-0.31,0.02,-0.02,-0.06,0.18,1.07,0.41,0.02
H19,1.37,-2.66,1.11,-0.05,0.00,-0.16,1.54,-2.25,6.47,0.56
H20,-0.76,-1.62,0.37,0.18,-0.05,0.01,-14.80,-6.86,0.58,1.16
H21,1.13,0.16,1.64,-0.19,-0.01,0.11,18.47,12.74,2.67,1.67
H22,-0.46,1.44,2.67,0.13,0.17,-0.06,-1.51,-2.84,-0.26,0.33
H23,-1.76,0.11,1.81,0.02,-0.07,-0.02,0.16,0.73,0.41,0.03

Sum of the work: 12.55 eV. Energy above the relaxed shape: 11.85 eV

CC#CCC(=O)NCCC(=O)O

atom,x (Å),y (Å),z (Å),dx (Å),dy (Å),dz (Å),Fx (eV/Å),Fy (eV/Å),Fz (eV/Å),work (eV)
C1,2.75,2.00,1.40,0.01,0.00,-0.01,0.73,-0.24,0.50,0.00
C2,2.45,1.13,0.27,0.01,0.00,-0.01,-0.32,-0.78,-0.87,0.00
C3,2.18,0.40,-0.66,0.00,-0.01,0.00,0.46,0.72,1.11,0.00
C4,1.77,-0.49,-1.74,0.00,-0.02,0.01,-0.20,1.39,-1.48,0.02
C5,0.44,-1.14,-1.55,0.00,0.04,-0.01,-1.82,-2.90,-1.27,0.05
O6,-0.11,-1.80,-2.47,0.00,-0.05,0.00,1.11,1.66,1.23,0.04
N7,-0.06,-1.16,-0.31,-0.01,-0.01,-0.02,0.70,1.42,1.86,0.03
C8,-1.36,-1.70,0.06,-0.02,0.01,0.03,0.47,-0.12,-3.00,0.05
C9,-2.44,-0.67,-0.04,0.02,0.01,0.03,-1.23,-0.27,-2.29,0.05
C10,-2.25,0.46,0.89,0.01,0.01,0.00,-0.86,-0.07,0.07,0.00
O11,-1.38,0.50,1.71,-0.01,-0.04,0.01,0.70,0.42,0.64,0.01
O12,-3.22,1.39,0.78,0.00,0.00,0.02,0.43,0.71,0.68,-0.01
H13,3.65,1.63,1.96,0.02,-0.02,0.03,-0.73,0.32,-0.48,0.02
H14,2.96,3.01,1.06,0.04,-0.01,-0.01,0.00,-0.02,0.07,0.00
H15,1.92,2.03,2.11,0.01,0.02,0.00,0.05,0.01,-0.10,0.00
H16,2.49,-1.27,-1.96,-0.03,-0.02,-0.04,0.22,-0.17,0.06,0.00
H17,1.65,0.11,-2.69,-0.04,0.03,0.00,0.26,-0.61,0.86,0.01
H18,0.42,-0.56,0.40,0.03,-0.02,0.01,-0.68,-0.78,-0.92,0.01
H19,-1.56,-2.52,-0.65,-0.03,0.00,0.02,-0.02,0.50,0.27,0.00
H20,-1.33,-2.12,1.00,-0.03,0.00,-0.04,0.31,-0.73,2.23,0.05
H21,-2.50,-0.26,-1.11,0.01,0.01,-0.03,0.12,-0.46,1.37,0.02
H22,-3.43,-1.17,0.11,0.00,-0.04,-0.02,0.58,0.57,0.11,0.01
H23,-3.01,2.07,1.46,0.01,-0.01,0.05,-0.26,-0.56,-0.63,0.01

Sum of the work: 0.39 eV. Energy above the relaxed shape: 0.40 eV

CC/C=C/[C@H](C=O)c1ccc(F)cc1

atom,x (Å),y (Å),z (Å),dx (Å),dy (Å),dz (Å),Fx (eV/Å),Fy (eV/Å),Fz (eV/Å),work (eV)
C1,-2.87,1.61,-2.02,0.02,-0.06,0.08,-0.04,3.50,-3.84,0.26
C2,-1.87,0.48,-2.42,0.05,-0.03,-0.14,-6.11,-0.19,13.11,1.07
C3,-1.11,0.24,-1.02,-0.01,0.06,0.05,0.69,-0.79,-2.85,0.10
C4,-1.06,0.92,0.14,0.09,0.10,0.04,-1.80,-3.33,-4.21,0.33
C5,-0.46,0.44,1.29,-0.14,-0.03,-0.02,8.84,1.44,0.63,0.65
C6,0.37,1.79,1.85,0.13,0.08,-0.13,-4.92,1.31,1.59,0.37
O7,-0.01,2.97,1.62,-0.09,0.13,0.03,1.96,-3.43,-0.04,0.31
C8,0.86,-0.50,1.03,0.05,0.00,-0.02,-8.99,-2.21,4.04,0.27
C9,0.66,-1.83,1.54,-0.09,-0.01,0.04,1.72,2.99,-2.06,0.13
C10,1.72,-2.63,1.17,-0.07,0.08,-0.08,-0.04,-6.25,3.32,0.38
C11,2.83,-2.30,0.52,-0.06,-0.05,-0.03,1.02,5.22,-2.34,0.13
F12,3.84,-3.12,0.22,-0.06,-0.02,-0.09,-0.42,-0.18,0.44,0.01
C13,2.91,-0.87,0.07,-0.08,0.08,-0.03,4.18,-6.00,-0.41,0.40
C14,1.86,-0.12,0.32,-0.08,-0.04,-0.03,3.21,4.33,-2.43,0.18
H15,-3.67,1.48,-1.29,-0.06,0.01,0.02,0.69,-0.44,0.21,0.02
H16,-3.46,1.81,-3.04,-0.02,-0.04,-0.01,0.94,0.03,2.07,0.02
H17,-2.28,2.69,-1.82,0.08,0.10,0.02,-1.57,-2.90,-0.29,0.21
H18,-2.49,-0.33,-2.61,-0.02,0.05,-0.04,-0.52,-1.77,-0.51,0.03
H19,-1.38,0.77,-3.12,-0.14,0.05,-0.01,6.28,3.01,-8.04,0.32
H20,-0.48,-0.64,-1.18,-0.08,0.00,0.00,0.33,-0.05,0.71,0.01
H21,-1.77,1.60,0.32,0.06,-0.05,0.08,-2.44,3.32,0.30,0.14
H22,-0.85,-0.08,2.10,0.12,-0.10,0.03,-1.77,-0.20,1.49,0.07
H23,0.78,1.51,2.83,-0.04,0.01,-0.07,1.23,0.48,-0.32,0.01
H24,-0.22,-2.17,2.06,-0.09,-0.01,0.02,0.13,0.07,0.06,0.01
H25,1.78,-3.70,1.66,0.03,0.03,0.08,-0.44,1.91,-1.27,0.03
H26,3.87,-0.59,-0.45,0.00,0.04,-0.01,-1.32,0.05,0.48,0.00
H27,2.03,0.90,-0.03,0.03,-0.04,-0.02,-0.84,0.09,0.15,0.02

Sum of the work: 5.48 eV. Energy above the relaxed shape: 5.52 eV

C/C=C(\c1ccco1)C1CC1

atom,x (Å),y (Å),z (Å),dx (Å),dy (Å),dz (Å),Fx (eV/Å),Fy (eV/Å),Fz (eV/Å),work (eV)
C1,-0.95,2.67,0.92,-0.26,0.18,-0.08,19.39,-11.22,4.38,3.71
C2,-0.47,1.61,-0.06,0.10,-0.03,0.16,-5.62,2.73,-5.56,0.77
C3,0.05,0.39,-0.37,0.06,-0.03,-0.04,-1.13,3.91,4.59,0.18
C4,0.69,-0.25,0.73,0.03,0.05,-0.01,0.72,-0.97,-0.98,0.01
C5,1.01,-1.49,0.94,0.01,0.13,0.09,0.99,-7.85,-1.10,0.55
C6,1.74,-1.74,2.19,0.07,0.03,0.09,-0.56,-1.38,-0.61,0.07
C7,1.69,-0.55,2.76,0.00,-0.02,0.10,-1.31,0.34,-6.18,0.31
O8,1.18,0.41,1.73,0.10,0.04,-0.12,0.92,2.06,5.21,0.23
C9,-0.05,-0.16,-1.63,-0.02,0.18,-0.01,1.05,-4.11,-1.98,0.37
C10,-1.09,0.00,-2.60,0.00,0.11,0.05,-1.29,-0.85,-4.48,0.16
C11,-1.02,-1.46,-1.84,0.08,-0.08,0.01,0.78,4.61,-1.47,0.16
H12,-0.76,1.95,2.08,-0.12,0.03,0.17,-1.03,2.27,-2.76,0.14
H13,-1.71,3.07,0.98,-0.07,0.04,0.00,-13.00,6.90,-0.15,-0.59
H14,0.11,3.17,1.07,0.01,-0.07,0.03,-2.60,0.47,-0.12,0.03
H15,-1.16,2.05,-1.15,-0.19,-0.01,-0.01,2.27,-1.32,2.57,0.22
H16,0.81,-2.41,0.33,0.02,-0.03,0.21,-0.06,1.40,0.13,0.01
H17,2.18,-2.75,2.59,0.10,-0.09,0.06,-1.18,2.24,-0.85,0.19
H18,1.93,-0.19,3.62,-0.15,-0.05,0.04,1.46,2.55,4.66,0.08
H19,0.94,-0.44,-1.96,-0.01,0.16,0.04,0.19,0.08,-0.80,0.01
H20,-1.96,0.68,-2.59,-0.09,0.07,-0.14,0.63,-0.76,1.11,0.13
H21,-0.86,0.02,-3.80,-0.07,0.20,-0.11,0.17,-0.42,3.14,0.22
H22,-1.79,-1.42,-1.16,0.07,0.05,-0.08,-1.40,-0.48,1.53,0.12
H23,-0.84,-2.35,-2.38,-0.02,-0.05,-0.05,0.62,-0.21,-0.30,-0.01

Sum of the work: 7.07 eV. Energy above the relaxed shape: 7.05 eV

O=[N+]([O-])[C@H](Br)CB(O)O

atom,x (Å),y (Å),z (Å),dx (Å),dy (Å),dz (Å),Fx (eV/Å),Fy (eV/Å),Fz (eV/Å),work (eV)
O1,-0.42,1.58,1.49,0.00,0.00,0.00,-0.39,-0.14,-0.04,0.00
N2,0.75,1.37,1.19,0.00,0.00,0.00,0.31,-0.09,-0.07,0.00
O3,1.71,1.57,1.92,0.00,0.00,0.00,-0.17,0.02,-0.04,0.00
C4,1.06,0.76,-0.16,0.00,0.00,0.00,0.07,0.00,-0.05,0.00
Br5,0.33,1.90,-1.53,0.00,0.00,0.00,-0.02,-0.02,0.03,0.00
C6,0.57,-0.66,-0.25,0.00,0.00,0.00,-0.11,0.28,0.20,0.00
B7,-0.99,-0.97,-0.41,0.00,0.00,0.00,2.48,-3.16,-1.88,0.00
O8,-2.10,-0.45,-0.08,-0.09,-0.23,-0.13,-1.45,8.71,5.08,1.27
O9,-1.26,-2.14,-1.05,0.00,0.00,0.00,1.23,-1.68,-0.96,0.00
H10,2.14,0.85,-0.23,0.00,0.00,0.00,0.00,0.01,0.01,0.00
H11,1.08,-1.11,-1.10,0.00,0.00,0.00,-0.11,0.00,0.00,0.00
H12,0.95,-1.20,0.63,0.00,0.00,0.00,-0.02,0.00,-0.01,0.00
H13,-1.71,0.58,0.51,0.00,0.00,0.00,-1.99,-4.04,-2.32,0.00
H14,-2.20,-2.31,-1.08,0.00,0.00,0.00,0.16,0.10,0.04,0.00

Sum of the work: 1.27 eV. Energy above the relaxed shape: 1.66 eV